Electron affinities of radicals, computed (isolated molecules, 298.15 K, machine-learned potential, ±3 kJ/mol)

radical                               anion                                  electron affinity (kJ/mol)
CC(=O)NC([NH])NC(=O)c1ccccc1          CC(=O)NC([NH-])NC(=O)c1ccccc1          209
[CH2]C(=O)NC(NC(=O)c1ccccc1)C(C)(C)C  [CH2-]C(=O)NC(NC(=O)c1ccccc1)C(C)(C)C  217
[CH2]C(=O)NC(N)NC(=O)c1ccccc1         [CH2-]C(=O)NC(N)NC(=O)c1ccccc1         225
CC(=O)[N]C(NC(=O)c1ccccc1)C(C)(C)C    CC(=O)[N-]C(NC(=O)c1ccccc1)C(C)(C)C    305
CC(=O)[N]C(N)NC(=O)c1ccccc1           CC(=O)[N-]C(N)NC(=O)c1ccccc1           322
CC(=O)NC([N]C(=O)c1ccccc1)C(C)(C)C    CC(=O)NC([N-]C(=O)c1ccccc1)C(C)(C)C    331
CC(=O)NC(N)[N]C(=O)c1ccccc1           CC(=O)NC(N)[N-]C(=O)c1ccccc1           334